Electron affinities of radicals (calculated, gas phase, 298.15 K, ±0.02 eV):

radical: anion | electron affinity (eV)
[C]#Cc1ncc(C)cn1: [C-]#Cc1ncc(C)cn1 | 3.411
[O]C(=O)C1(S)COOC1: O=C([O-])C1(S)COOC1 | 4.211
O=C(O)C1([S])COOC1: O=C(O)C1([S-])COOC1 | 3.400
[O]C(=O)c1nnc(F)s1: O=C([O-])c1nnc(F)s1 | 4.456
[CH2]C(=O)NC=CCC=O: [CH2-]C(=O)NC=CCC=O | 2.032
CC(=O)[N]C=CCC=O: CC(=O)[N-]C=CCC=O | 2.775
CC(=O)NC=C[CH]C=O: CC(=O)NC=C[CH-]C=O | 2.204
NC[N]S(=O)(=O)CO: NC[N-]S(=O)(=O)CO | 3.520
NCNS(=O)(=O)[CH]O: NCNS(=O)(=O)[CH-]O | 1.559
NCNS(=O)(=O)C[O]: NCNS(=O)(=O)C[O-] | 3.297
COC(=O)[C]1CC1C=O: COC(=O)[C-]1CC1C=O | 2.271
COC(=O)C1C[C]1C=O: COC(=O)C1C[C-]1C=O | 2.103
[C]#CC1CCCNCC1: [C-]#CC1CCCNCC1 | 2.949
C#CC1CCC[N]CC1: C#CC1CCC[N-]CC1 | 0.973
[O]Cc1cncc(F)c1: [O-]Cc1cncc(F)c1 | 2.549
O=C1OC(F)C[C]1Br: O=C1OC(F)C[C-]1Br | 2.361